Vibrations (calculated, isolated molecules, harmonic)

**CC(=O)Nc1ccncc1C(C)C, C10H14N2O**

Harmonic vibrations (cm^-1): 23, 36, 71, 88, 124, 136, 216, 243, 252, 284, 305, 326, 349, 384, 483, 491, 531, 532, 579, 608, 617, 683, 766, 778, 859, 868, 912, 937, 950, 974, 982, 1002, 1018, 1058, 1065, 1100, 1135, 1159, 1206, 1231, 1255, 1265, 1318, 1339, 1346, 1394, 1403, 1407, 1426, 1451, 1475, 1493, 1495, 1497, 1511, 1513, 1523, 1553, 1626, 1647, 1776, 2994, 3032, 3041, 3052, 3109, 3112, 3117, 3125, 3125, 3173, 3178, 3189, 3263, 3657
Zero-point energy: 600 kJ/mol
Entropy at 298.15 K (vibrations below 60 cm^-1 counted as 60): 476.4 J/(mol K)
Rotational constants (GHz): 1.052, 0.632, 0.421

**CC(=O)Nc1ccncc1C1CC1, C10H12N2O**

Harmonic vibrations (cm^-1): 38, 47, 72, 88, 127, 129, 206, 239, 306, 318, 353, 456, 486, 529, 554, 578, 606, 636, 683, 760, 771, 813, 835, 862, 869, 918, 943, 958, 977, 1004, 1020, 1057, 1058, 1061, 1090, 1100, 1140, 1182, 1209, 1214, 1234, 1253, 1267, 1317, 1341, 1401, 1404, 1448, 1472, 1476, 1497, 1505, 1514, 1552, 1625, 1649, 1772, 3053, 3127, 3133, 3139, 3156, 3166, 3169, 3176, 3229, 3249, 3261, 3622
Zero-point energy: 541 kJ/mol
Entropy at 298.15 K (vibrations below 60 cm^-1 counted as 60): 460.4 J/(mol K)
Rotational constants (GHz): 1.052, 0.682, 0.426

**CC(=O)Nc1ccncc1N, C7H9N3O**

Harmonic vibrations (cm^-1): 30, 83, 91, 150, 231, 294, 308, 335, 434, 446, 466, 505, 533, 583, 608, 632, 675, 743, 771, 808, 831, 902, 921, 965, 978, 1026, 1061, 1084, 1119, 1227, 1247, 1269, 1295, 1322, 1366, 1408, 1456, 1479, 1497, 1525, 1557, 1624, 1639, 1672, 1750, 3059, 3141, 3145, 3156, 3178, 3196, 3482, 3620, 3634
Zero-point energy: 422 kJ/mol
Entropy at 298.15 K (vibrations below 60 cm^-1 counted as 60): 413.0 J/(mol K)
Rotational constants (GHz): 2.456, 0.762, 0.617